# Calculated conformers (gas phase, atoms numbered as in the SMILES, hydrogens last, machine-learned potential, ±0.004 eV)

## OB(O)c1cn[nH]c1/C=C\c1cc(C(F)(F)F)nnn1

conformer: shape | relative energy (eV)
1: H21-O1-B2-O3 0°; O1-B2-O3-H22 0°; O1-B2-C4-C5 178°; N7-C8-C9-C10 0°; C9-C10-C11-C12 179°; hydrogen bond N7-H···N20 1.90 Å | 0.000
2: H21-O1-B2-O3 0°; O1-B2-O3-H22 0°; O1-B2-C4-C5 0°; N7-C8-C9-C10 -49°; C9-C10-C11-C12 -28° | 0.239
3: H21-O1-B2-O3 1°; O1-B2-O3-H22 1°; O1-B2-C4-C5 -3°; N7-C8-C9-C10 134°; C9-C10-C11-C12 -33° | 0.240
4: H21-O1-B2-O3 176°; O1-B2-O3-H22 175°; O1-B2-C4-C5 -17°; N7-C8-C9-C10 -58°; C9-C10-C11-C12 -27° | 0.306

## OB(O)c1cnc(Cc2ccccc2)cn1

1: H17-O1-B2-O3 -180°; O1-B2-O3-H18 0°; O1-B2-C4-C5 180°; N6-C7-C8-C9 -91°; C7-C8-C9-C10 71°; hydrogen bond O1-H···N16 2.27 Å | 0.000
2: H17-O1-B2-O3 0°; O1-B2-O3-H18 180°; O1-B2-C4-C5 0°; N6-C7-C8-C9 -86°; C7-C8-C9-C10 -107°; hydrogen bond O3-H···N16 2.27 Å | 0.000
3: H17-O1-B2-O3 -180°; O1-B2-O3-H18 0°; O1-B2-C4-C5 180°; N6-C7-C8-C9 -83°; C7-C8-C9-C10 70°; hydrogen bond O1-H···N16 2.27 Å | 0.001
4: H17-O1-B2-O3 180°; O1-B2-O3-H18 180°; O1-B2-C4-C5 180°; N6-C7-C8-C9 -93°; C7-C8-C9-C10 -106°; hydrogen bond O1-H···N16 2.23 Å | 0.150
5: H17-O1-B2-O3 -180°; O1-B2-O3-H18 -180°; O1-B2-C4-C5 0°; N6-C7-C8-C9 -82°; C7-C8-C9-C10 72°; hydrogen bond O3-H···N16 2.22 Å | 0.151

## OB(O)c1cnc2c(n1)[C@H](CCCn1cccc1)CC2

1: H21-O1-B2-O3 180°; O1-B2-O3-H22 0°; O1-B2-C4-C5 -180°; C8-C10-C11-C12 176°; C10-C11-C12-C13 176°; hydrogen bond O1-H···N9 2.26 Å | 0.000
2: H21-O1-B2-O3 0°; O1-B2-O3-H22 180°; O1-B2-C4-C5 0°; C8-C10-C11-C12 178°; C10-C11-C12-C13 -179°; hydrogen bond O3-H···N9 2.27 Å | 0.033
3: H21-O1-B2-O3 -178°; O1-B2-O3-H22 -179°; O1-B2-C4-C5 12°; C8-C10-C11-C12 -59°; C10-C11-C12-C13 164°; hydrogen bond O3-H···N9 2.28 Å | 0.154
4: H21-O1-B2-O3 180°; O1-B2-O3-H22 180°; O1-B2-C4-C5 -1°; C8-C10-C11-C12 178°; C10-C11-C12-C13 -65°; hydrogen bond O3-H···N9 2.22 Å | 0.160
5: H21-O1-B2-O3 -1°; O1-B2-O3-H22 -2°; O1-B2-C4-C5 -4°; C8-C10-C11-C12 -63°; C10-C11-C12-C13 172° | 0.387